Geometry (calculated, isolated molecules, Å, at the energy minimum):

19
C4H10N2O2S
C 0.862 0.760 0.310
H -0.773 1.479 -0.624
H -1.237 -2.496 -1.407
H 1.731 -2.241 -0.009
H 1.421 3.333 0.085
C -1.472 -2.547 -0.345
H 1.894 -1.144 1.205
C 0.446 -0.666 -0.081
N 1.226 -1.641 0.623
O 1.833 0.938 1.030
C 0.359 3.123 0.165
O -2.095 -0.005 -0.585
H -2.505 -2.854 -0.206
S -1.334 -0.899 0.342
H -0.800 -3.210 0.192
N 0.112 1.744 -0.207
H 0.474 -0.765 -1.169
H 0.047 3.322 1.190
H -0.191 3.770 -0.511

Structure: CNC(=O)[C@@H](N)[S@](C)=O

26
C9H11N3O3
H -2.651 0.610 0.573
H -1.081 -1.549 -0.888
O 2.640 -1.825 -3.830
C 2.136 -1.024 -1.727
H -2.262 -1.105 2.313
C -0.932 1.157 1.450
H 3.626 -0.067 -0.530
H -1.461 -2.150 1.362
C 2.598 -0.388 -0.584
O 4.215 -0.851 -2.706
H -2.002 3.430 1.262
H 0.509 -1.936 -2.766
C -0.556 -0.330 1.516
N 3.067 -1.250 -2.839
N -2.132 1.409 0.896
H 2.042 0.323 1.358
H -3.647 2.845 0.945
C 0.386 -0.609 0.366
C 0.826 -1.452 -1.856
C 1.713 -0.185 0.463
C -0.051 -1.236 -0.800
N -1.739 -1.181 1.450
H -2.494 3.035 -0.389
H 0.009 -0.435 2.446
O -0.156 2.006 1.856
C -2.602 2.756 0.659

Structure: CNC(=O)[C@@H](N)c1ccc([N+](=O)[O-])cc1

27
C7H14N2O4
C 0.846 0.113 2.347
O -0.947 -0.456 0.316
H 0.410 0.202 4.928
H -0.802 -0.827 4.141
H -2.314 1.077 -3.333
H -1.245 0.822 4.664
H -1.337 1.261 -1.881
H 2.966 1.435 0.924
H 0.710 1.695 0.916
O 1.483 -0.809 2.793
C 0.082 -1.175 -2.222
H 1.709 -0.090 -1.299
C -0.677 -0.303 -3.214
H -0.608 -1.855 -1.726
H -2.336 -0.488 -1.027
H 0.830 -1.772 -2.739
C -0.455 0.194 4.272
C 0.192 -0.135 -0.009
H 0.018 0.364 -3.730
C 1.078 0.671 0.952
C -1.777 0.525 -2.563
H 2.903 -0.189 0.974
O -2.723 -0.274 -1.887
N 2.476 0.631 0.557
N 0.761 -0.415 -1.186
H -1.125 -0.959 -3.962
O -0.116 0.758 2.996

Structure: COC(=O)[C@@H](N)C(=O)NCCCO